Geometry, calculated (isolated molecules, Å, at the energy minimum)

**C=CC[C@@H]1C=CCC[C@H]1C(F)F, C10H14F2**

Rotational constants (GHz): 1.066, 0.763, 0.583

26
C=CC[C@@H]1C=CCC[C@H]1C(F)F C10H14F2
H 0.689 -0.869 2.628
C -1.779 -1.230 -0.529
C -0.030 3.416 -0.544
C 1.168 -1.950 0.903
C 0.582 -0.867 -1.279
H 0.455 -2.982 -0.822
H -0.672 4.232 -0.841
H 1.415 1.419 0.355
H 1.377 -0.120 -1.296
H 2.083 -2.385 -0.971
C 1.095 -2.126 -0.585
H -1.609 -2.128 0.065
H -1.266 2.794 1.021
C -0.618 -0.266 -0.547
C 0.575 -0.945 1.552
H 0.882 3.269 -1.108
F -2.889 -0.615 -0.032
H -1.168 0.254 1.459
C -0.340 2.623 0.481
H 0.803 1.643 1.983
H -0.971 0.618 -1.083
H 0.320 -1.080 -2.313
C 0.499 1.475 0.946
C -0.243 0.127 0.888
H 1.731 -2.683 1.466
F -2.089 -1.624 -1.797

**C=CC[C@@H]1C=CCC[C@H]1C1CC1, C12H18**

Rotational constants (GHz): 1.035, 0.893, 0.567

30
C=CC[C@@H]1C=CCC[C@H]1C1CC1 C12H18
H 1.621 -1.175 0.581
H -3.771 -0.693 1.334
H -0.562 -2.234 0.309
C 0.432 0.286 -0.430
C 1.286 1.596 1.963
C 1.054 0.284 2.008
C 0.447 -0.535 -1.696
H 2.440 1.033 -0.559
H 1.480 2.133 2.884
H 2.129 3.088 0.693
H -1.618 -0.117 2.283
C 1.304 2.373 0.679
H -0.746 -2.138 -2.687
H -2.975 -1.960 0.250
H 0.389 2.968 0.599
H -0.573 0.711 -0.314
H -0.723 0.959 -2.836
C 0.734 -0.568 0.807
C 1.426 1.443 -0.520
H 1.077 -0.225 2.967
H 1.363 -1.091 -1.860
C -1.680 -0.892 1.526
H -0.053 -2.169 1.989
C -0.213 0.010 -2.929
C -0.394 -1.558 1.147
C -0.813 -1.170 -2.214
H 0.259 -0.159 -3.885
H -1.716 -0.996 -1.649
H 1.266 1.991 -1.449
C -2.871 -1.195 1.009